Calculated conformers (isolated molecules, atoms numbered as in the SMILES, hydrogens last, ±0.1 kcal/mol):

C#CC[C@@H](C)[C@]1(NC)[C@@H](C)N[C@@]2(C)C[C@@H]3C[C@@H](C(=O)O)S[C@H]3[C@@H]12:

conformer: shape | ΔE (kcal/mol)
1: C2-C3-C4-C5 57°; C3-C4-C6-N7 169°; C4-C6-N7-C8 -35°; C16-C17-C18-O19 89°; C17-C18-O20-H49 177° | 0.00
2: C2-C3-C4-C5 148°; C3-C4-C6-N7 171°; C4-C6-N7-C8 -36°; C16-C17-C18-O19 10°; C17-C18-O20-H49 -177° | 2.77
3: C2-C3-C4-C5 56°; C3-C4-C6-N7 170°; C4-C6-N7-C8 -36°; C16-C17-C18-O19 12°; C17-C18-O20-H49 -177° | 2.89
4: C2-C3-C4-C5 55°; C3-C4-C6-N7 170°; C4-C6-N7-C8 -35°; C16-C17-C18-O19 -148°; C17-C18-O20-H49 178° | 3.88
5: C2-C3-C4-C5 -51°; C3-C4-C6-N7 84°; C4-C6-N7-C8 -41°; C16-C17-C18-O19 15°; C17-C18-O20-H49 -177° | 5.23

C/C=C/C(C)=O:

1: C2-C3-C4-C5 0° | 0.00
2: C2-C3-C4-C5 179° | 0.45

C/C=C\C(C)=O:

1: C2-C3-C4-C5 175° | 0.00
2: C2-C3-C4-C5 -4° | 1.77